Conformers (calculated, isolated molecules, atoms numbered as in the SMILES, hydrogens last, from a machine-learned potential, ±0.4 kJ/mol)

CP(C)c1ccn(C(=O)N[C@@H]2CCCNC2)c1:

conformer: shape | relative energy (kJ/mol)
1: C1-P2-C4-C5 50°; C6-N7-C8-O9 -13°; N7-C8-N10-C11 -177°; C8-N10-C11-C12 -159°; N10 on C11 equatorial | 0.00
2: C1-P2-C4-C5 53°; C6-N7-C8-O9 -165°; N7-C8-N10-C11 176°; C8-N10-C11-C12 -79°; N10 on C11 equatorial | 3.36
3: C1-P2-C4-C5 -179°; C6-N7-C8-O9 -165°; N7-C8-N10-C11 176°; C8-N10-C11-C12 -78°; N10 on C11 equatorial | 3.86
4: C1-P2-C4-C5 176°; C6-N7-C8-O9 -169°; N7-C8-N10-C11 176°; C8-N10-C11-C12 -83°; N10 on C11 equatorial | 5.55
5: C1-P2-C4-C5 -177°; C6-N7-C8-O9 170°; N7-C8-N10-C11 -177°; C8-N10-C11-C12 62°; N10 on C11 equatorial | 9.42

CP(C)c1ccnc(C(F)(F)F)c1:

1: C1-P2-C4-C5 -32°; N7-C8-C9-F10 -179° | 0.00
2: C1-P2-C4-C5 129°; N7-C8-C9-F10 119° | 5.45
3: C1-P2-C4-C5 50°; N7-C8-C9-F10 3° | 6.37

CP(C)c1ccnc(/C(S)=C/c2cnon2)c1:

1: C1-P2-C4-C5 -65°; N7-C8-C9-S10 174°; C8-C9-S10-H26 179°; C9-C11-C12-C13 -179° | 0.00
2: C1-P2-C4-C5 173°; N7-C8-C9-S10 -176°; C8-C9-S10-H26 180°; C9-C11-C12-C13 179° | 0.14
3: C1-P2-C4-C5 135°; N7-C8-C9-S10 -172°; C8-C9-S10-H26 -179°; C9-C11-C12-C13 179° | 2.06
4: C1-P2-C4-C5 46°; N7-C8-C9-S10 171°; C8-C9-S10-H26 179°; C9-C11-C12-C13 -179° | 3.96

CP(C)c1ccnc(/C(S)=C\c2cnon2)c1:

1: C1-P2-C4-C5 167°; N7-C8-C9-S10 48°; C8-C9-S10-H26 -23°; C9-C11-C12-C13 34° | 0.00
2: C1-P2-C4-C5 -137°; N7-C8-C9-S10 -50°; C8-C9-S10-H26 24°; C9-C11-C12-C13 -34° | 0.60
3: C1-P2-C4-C5 -74°; N7-C8-C9-S10 43°; C8-C9-S10-H26 -23°; C9-C11-C12-C13 35° | 1.90
4: C1-P2-C4-C5 -70°; N7-C8-C9-S10 44°; C8-C9-S10-H26 -24°; C9-C11-C12-C13 34° | 1.90
5: C1-P2-C4-C5 126°; N7-C8-C9-S10 -49°; C8-C9-S10-H26 26°; C9-C11-C12-C13 -32° | 2.73

CP(C)c1ccnc([N+](=O)[O-])c1:

1: C1-P2-C4-C5 -64°; N7-C8-N9-O10 3° | 0.00
2: C1-P2-C4-C5 129°; N7-C8-N9-O10 -1° | 2.59
3: C1-P2-C4-C5 50°; N7-C8-N9-O10 0° | 4.82

CP(C)c1ccnc2ccnc(CN[C@@H]3CS3)c12:

1: C1-P2-C4-C5 106°; N11-C12-C13-N14 109°; C12-C13-N14-C15 -52°; C13-N14-C15-C16 163° | 0.00
2: C1-P2-C4-C5 38°; N11-C12-C13-N14 121°; C12-C13-N14-C15 177°; C13-N14-C15-C16 154° | 1.54
3: C1-P2-C4-C5 104°; N11-C12-C13-N14 16°; C12-C13-N14-C15 -164°; C13-N14-C15-C16 148° | 1.96
4: C1-P2-C4-C5 1°; N11-C12-C13-N14 13°; C12-C13-N14-C15 -161°; C13-N14-C15-C16 151° | 6.01
5: C1-P2-C4-C5 41°; N11-C12-C13-N14 120°; C12-C13-N14-C15 -164°; C13-N14-C15-C16 -84° | 14.26